Reaction thermochemistry (calculated, isolated molecules, 298.15 K, machine-learned potential, ±0.7 kcal/mol)

reaction	type	ΔH (kcal/mol)
O=CC1CCN(F)C(=O)C1 + hydrogen peroxide (OO) = O=C(O)C1CCN(F)C(=O)C1 + water (O)	oxidation of the C(=O)-H group with hydrogen peroxide	-88.6
O=CC1CCN(S)C(=O)C1 + methane (C) = formaldehyde (C=O) + CC1CCN(S)C(=O)C1	exchange of groups with methane	8.7
O=CC1CCN(c2ccccc2)C(=O)C1 + chlorine (ClCl) = O=CC1CCN(c2ccc(Cl)cc2)C(=O)C1 + hydrogen chloride (Cl)	chlorination of the aromatic ring	-29.2
O=CN1CCC(C(=O)O)CC1=O + methylamine (CN) = CNC(=O)C1CCN(C=O)C(=O)C1 + water (O)	condensation of the acid with methylamine	-7.3